**Bonds broken and formed (computed, isolated molecules, 298.15 K, bond dissociation enthalpies in kJ/mol, ±2 kJ/mol)**

CCC1CC(C(N)=O)OC1=O + ammonia (N) → hydrazine (NN) + CCC1CC(C=O)OC1=O: ΔH 228.7 kJ/mol
  broken: N-C in CCC1CC(C(N)=O)OC1=O 432.2, N-H in ammonia (N) 448.6
  formed: N-N in hydrazine (NN) 273.5, C-H in CCC1CC(C=O)OC1=O 378.6

CC(C)(C)n1cnc(C#N)c1 + hydrogen bromide (Br) → CC(C)(C)Br + N#Cc1c[nH]cn1: ΔH 6.3 kJ/mol
  broken: C-N in CC(C)(C)n1cnc(C#N)c1 353.0, Br-H in hydrogen bromide (Br) 364.7
  formed: C-Br in CC(C)(C)Br 297.3, N-H in N#Cc1c[nH]cn1 414.1

NCNCc1ccccc1 + hydrogen peroxide (OO) → benzyl alcohol (OCc1ccccc1) + NCNO: ΔH -106.0 kJ/mol
  broken: C-N in NCNCc1ccccc1 290.9, O-O in hydrogen peroxide (OO) 209.5
  formed: C-O in benzyl alcohol (OCc1ccccc1) 340.2, N-O in NCNO 266.2

O=C(CCl)CBr + hydrogen ([H][H]) → bromomethane (CBr) + O=CCCl: ΔH -19.9 kJ/mol
  broken: C-C in O=C(CCl)CBr 339.0, H-H in hydrogen ([H][H]) 435.4
  formed: C-H in bromomethane (CBr) 420.9, C-H in O=CCCl 373.4